Computed conformers of CO[C@H]1[C@H]2CS[C@@](NC(C)=O)(C(C)C)[C@H]2CC[C@]1(N)C#N (isolated molecules, atoms numbered as in the SMILES, hydrogens last, ±0.1 kcal/mol)

conformer: shape | relative energy (kcal/mol)
- 1: C1-O2-C3-C4 73°; S6-C7-N8-C9 -153°; C7-N8-C9-C10 176°; S6-C7-C12-C13 -58°; C17-C18-N19-H45 -66°; O2 on C3 equatorial; C5 on C4 axial; C7 on C15 equatorial; N19 on C18 axial; C20 on C18 equatorial | 0.00
- 2: C1-O2-C3-C4 117°; S6-C7-N8-C9 -155°; C7-N8-C9-C10 -179°; S6-C7-C12-C13 -58°; C17-C18-N19-H45 -67°; O2 on C3 equatorial; C5 on C4 axial; C7 on C15 equatorial; N19 on C18 axial; C20 on C18 equatorial | 0.47
- 3: C1-O2-C3-C4 170°; S6-C7-N8-C9 -155°; C7-N8-C9-C10 -179°; S6-C7-C12-C13 -59°; C17-C18-N19-H45 50°; O2 on C3 equatorial; C5 on C4 axial; C7 on C15 equatorial; N19 on C18 axial; C20 on C18 equatorial | 6.39